Computed bond strengths (gas phase, 298.15 K, ±0.019 eV)

N#CC=CN=[N+]=[N-]

bond: radicals formed | bond dissociation enthalpy (eV)
- C-N: [CH]=CC#N + [N]=[N+]=[N-] | 3.847
- C-H: N#C[C]=CN=[N+]=[N-] + hydrogen atom, [H] | 4.761
- C-H: N#CC=[C]N=[N+]=[N-] + hydrogen atom, [H] | 4.778
- C-C: [C]#N + [CH]=CN=[N+]=[N-] | 5.790

CC(CN(c1cccnc1)c1cn[nH]n1)C1CCC(NN)C1

- N-N: CC(CN(c1cccnc1)c1cn[nH]n1)C1CCC([NH])C1 + amino radical, [NH2] | 2.799
- C-N: CC(CN(c1cccnc1)c1cn[nH]n1)C1C[CH]CC1 + [NH]N | 2.826
- C-N: [CH2]C(C)C1CCC(NN)C1 + c1cncc([N]c2cn[nH]n2)c1 | 2.929
- N-H: CC(CN(c1cccnc1)c1cn[nH]n1)C1CCC([N]N)C1 + hydrogen atom, [H] | 3.436
- C-C: C[CH]C1CCC(NN)C1 + [CH2]N(c1cccnc1)c1cn[nH]n1 | 3.478
- N-H: CC(CN(c1cccnc1)c1cn[nH]n1)C1CCC(N[NH])C1 + hydrogen atom, [H] | 3.506
- C-C: C[CH]CN(c1cccnc1)c1cn[nH]n1 + NNC1C[CH]CC1 | 3.694
- C-N: CC(C[N]c1cn[nH]n1)C1CCC(NN)C1 + [c]1cccnc1 | 3.791
- C-C: methyl radical, [CH3] + NNC1CCC([CH]CN(c2cccnc2)c2cn[nH]n2)C1 | 3.829
- C-H: CC(CN(c1cccnc1)c1cn[nH]n1)C1CC[C](NN)C1 + hydrogen atom, [H] | 3.908
- N-H: CC(CN(C1=N[N]N=C1)c1cccnc1)C1CCC(NN)C1 + hydrogen atom, [H] | 3.966
- C-H: CC([CH]N(c1cccnc1)c1cn[nH]n1)C1CCC(NN)C1 + hydrogen atom, [H] | 4.005
- C-N: CC(C[N]c1cccnc1)C1CCC(NN)C1 + [c]1cn[nH]n1 | 4.096
- C-H: CC(CN(c1cccnc1)c1cn[nH]n1)[C]1CCC(NN)C1 + hydrogen atom, [H] | 4.115
- C-H: CC(CN(c1cccnc1)c1cn[nH]n1)C1[CH]CC(NN)C1 + hydrogen atom, [H] | 4.220
- C-H: C[C](CN(c1cccnc1)c1cn[nH]n1)C1CCC(NN)C1 + hydrogen atom, [H] | 4.224
- C-H: CC(CN(c1cccnc1)c1cn[nH]n1)C1[CH]C(NN)CC1 + hydrogen atom, [H] | 4.234
- C-H: CC(CN(c1cccnc1)c1cn[nH]n1)C1C[CH]C(NN)C1 + hydrogen atom, [H] | 4.242
- C-H: [CH2]C(CN(c1cccnc1)c1cn[nH]n1)C1CCC(NN)C1 + hydrogen atom, [H] | 4.408
- C-H: CC(CN(c1[c]nccc1)c1cn[nH]n1)C1CCC(NN)C1 + hydrogen atom, [H] | 4.559
- C-H: CC(CN(c1cc[c]nc1)c1cn[nH]n1)C1CCC(NN)C1 + hydrogen atom, [H] | 4.691
- C-H: CC(CN(c1[c]ccnc1)c1cn[nH]n1)C1CCC(NN)C1 + hydrogen atom, [H] | 4.831
- C-H: CC(CN(c1c[c]cnc1)c1cn[nH]n1)C1CCC(NN)C1 + hydrogen atom, [H] | 4.877
- C-H: CC(CN(c1cccnc1)c1[c]n[nH]n1)C1CCC(NN)C1 + hydrogen atom, [H] | 5.181

CSCN=C=S

- C-S: C[S] + [CH2]N=C=S | 2.746
- C-N: [CH2]SC + [N]=C=S | 2.850
- C-S: methyl radical, [CH3] + [S]CN=C=S | 3.277
- C-H: CS[CH]N=C=S + hydrogen atom, [H] | 3.696
- C-H: [CH2]SCN=C=S + hydrogen atom, [H] | 4.125